Conformers (calculated, gas phase, atoms numbered as in the SMILES, hydrogens last, ±0.4 kJ/mol):

**N#C[C@H]1CC[C@]2(CN)[C@H]1OC[C@H]2O**

conformer	shape	relative energy (kJ/mol)
1	C5-C6-C7-N8 175°; C6-C7-N8-H21 -175°; C11-C12-O13-H27 65°; hydrogen bond O13-H···N8 2.00 Å	0.0
2	C5-C6-C7-N8 59°; C6-C7-N8-H21 173°; C11-C12-O13-H27 145°; hydrogen bond O13-H···N8 1.94 Å	1.8
3	C5-C6-C7-N8 -178°; C6-C7-N8-H21 -166°; C11-C12-O13-H27 137°; hydrogen bond O13-H···N8 1.85 Å	6.6
4	C5-C6-C7-N8 64°; C6-C7-N8-H21 -166°; C11-C12-O13-H27 40°	8.3
5	C5-C6-C7-N8 180°; C6-C7-N8-H21 176°; C11-C12-O13-H27 61°; hydrogen bond O13-H···N8 2.05 Å	8.5

**N#C[C@H]1CC[C@]2(CN)[C@@H](O)CO[C@H]12**

conformer	shape	relative energy (kJ/mol)
1	C5-C6-C7-N8 167°; C6-C7-N8-H21 -80°; C6-C9-O10-H24 -13°; hydrogen bond O10-H···N8 1.87 Å	0.0
2	C5-C6-C7-N8 -79°; C6-C7-N8-H21 63°; C6-C9-O10-H24 -63°; hydrogen bond O10-H···N8 2.12 Å	1.9
3	C5-C6-C7-N8 -69°; C6-C7-N8-H21 -77°; C6-C9-O10-H24 70°	2.4
4	C5-C6-C7-N8 -68°; C6-C7-N8-H21 -62°; C6-C9-O10-H24 69°	8.4

**N#C[C@H]1CC[C@]2(CN)[C@@H](O)CO[C@@H]12**

conformer	shape	relative energy (kJ/mol)
1	C5-C6-C7-N8 176°; C6-C7-N8-H21 -65°; C6-C9-O10-H24 60°; hydrogen bond O10-H···N8 2.06 Å	0.0
2	C5-C6-C7-N8 -79°; C6-C7-N8-H21 70°; C6-C9-O10-H24 18°; hydrogen bond O10-H···N8 1.85 Å	7.9
3	C5-C6-C7-N8 -69°; C6-C7-N8-H21 -87°; C6-C9-O10-H24 -68°	19.2
4	C5-C6-C7-N8 -60°; C6-C7-N8-H21 172°; C6-C9-O10-H24 -175°; hydrogen bond N8-H···O10 2.19 Å	22.5
5	C5-C6-C7-N8 -57°; C6-C7-N8-H21 -61°; C6-C9-O10-H24 76°	25.8

**O=[N+]([O-])O[C@H]1CCC[C@H](O)C1**

conformer	shape	relative energy (kJ/mol)
1	O1-N2-O4-C5 -3°; N2-O4-C5-C6 161°; C8-C9-O10-H20 180°; O4 on C5 equatorial; O10 on C9 axial	0.0
2	O1-N2-O4-C5 -176°; N2-O4-C5-C6 78°; C8-C9-O10-H20 61°; O4 on C5 equatorial; O10 on C9 axial	0.2
3	O1-N2-O4-C5 -176°; N2-O4-C5-C6 78°; C8-C9-O10-H20 62°; O4 on C5 axial; O10 on C9 equatorial	1.3
4	O1-N2-O4-C5 -176°; N2-O4-C5-C6 78°; C8-C9-O10-H20 174°; O4 on C5 axial; O10 on C9 equatorial	2.0
5	O1-N2-O4-C5 175°; N2-O4-C5-C6 161°; C8-C9-O10-H20 -55°; O4 on C5 equatorial; O10 on C9 axial	8.7

**CO/C=C(/C)COC**

conformer	shape	relative energy (kJ/mol)
1	C1-O2-C3-C4 -167°; C3-C4-C6-O7 -118°; C4-C6-O7-C8 70°	0.0
2	C1-O2-C3-C4 -168°; C3-C4-C6-O7 119°; C4-C6-O7-C8 -71°	0.0
3	C1-O2-C3-C4 156°; C3-C4-C6-O7 -127°; C4-C6-O7-C8 -178°	1.9
4	C1-O2-C3-C4 23°; C3-C4-C6-O7 -98°; C4-C6-O7-C8 -173°	16.7

**O=COB(O)c1cccc(CCC2CCCC2)c1**

conformer	shape	relative energy (kJ/mol)
1	O1-C2-O3-B4 0°; C2-O3-B4-O5 0°; O3-B4-O5-H20 0°; O3-B4-C6-C7 -1°; C9-C10-C11-C12 -69°; hydrogen bond O5-H···O1 1.90 Å	0.0
2	O1-C2-O3-B4 0°; C2-O3-B4-O5 0°; O3-B4-O5-H20 0°; O3-B4-C6-C7 -179°; C9-C10-C11-C12 -68°; hydrogen bond O5-H···O1 1.90 Å	0.2
3	O1-C2-O3-B4 1°; C2-O3-B4-O5 -1°; O3-B4-O5-H20 0°; O3-B4-C6-C7 -178°; C9-C10-C11-C12 -81°; hydrogen bond O5-H···O1 1.90 Å	2.0
4	O1-C2-O3-B4 -178°; C2-O3-B4-O5 1°; O3-B4-O5-H20 -179°; O3-B4-C6-C7 -174°; C9-C10-C11-C12 75°	19.3
5	O1-C2-O3-B4 180°; C2-O3-B4-O5 0°; O3-B4-O5-H20 -179°; O3-B4-C6-C7 -178°; C9-C10-C11-C12 114°	20.2